Proton affinities, calculated (gas phase, 298.15 K, ±0.02 eV):

O=C(O)CC(O)CCO

ion formed: atom; proton affinity (eV)
O=C(O)CC([OH2+])CCO: O; 9.260
OCCC(O)CC(O)=[OH+]: O; 9.173
O=C(O)CC(O)CC[OH2+]: O; 9.073

O=C(O)CC(O)CCc1ccccc1

OC(=[OH+])CC(O)CCc1ccccc1: O; 9.107